Conformers (calculated, gas phase, atoms numbered as in the SMILES, hydrogens last, ±0.4 kJ/mol):

CN[C@H]1C[C@@H](NS(=O)(=O)c2cc(N)n(CN)c2)N[C@H](C)C1

conformer	shape	ΔE (kJ/mol)
1	C1-N2-C3-C4 70°; C4-C5-N6-S7 -88°; C5-N6-S7-O8 162°; N6-S7-C10-C11 90°; C11-C12-N13-H32 99°; N2 on C3 axial; N6 on C5 axial; C20 on C19 equatorial; hydrogen bond N6-H···N2 2.04 Å	0.00
2	C1-N2-C3-C4 72°; C4-C5-N6-S7 -169°; C5-N6-S7-O8 -31°; N6-S7-C10-C11 -93°; C11-C12-N13-H32 33°; N2 on C3 axial; N6 on C5 axial; C20 on C19 equatorial; hydrogen bond N6-H···N2 2.08 Å; hydrogen bond N18-H···O8 2.21 Å	6.74
3	C1-N2-C3-C4 -56°; C4-C5-N6-S7 -98°; C5-N6-S7-O8 -54°; N6-S7-C10-C11 74°; C11-C12-N13-H32 13°; N2 on C3 equatorial; N6 on C5 equatorial; C20 on C19 axial	23.24
4	C1-N2-C3-C4 71°; C4-C5-N6-S7 -69°; C5-N6-S7-O8 -25°; N6-S7-C10-C11 -130°; C11-C12-N13-H32 -21°; N2 on C3 equatorial; N6 on C5 equatorial; C20 on C19 axial	25.91
5	C1-N2-C3-C4 171°; C4-C5-N6-S7 -93°; C5-N6-S7-O8 -175°; N6-S7-C10-C11 -75°; C11-C12-N13-H32 -105°	28.71

CN[C@H]1C[C@@H](NS(=O)(=O)c2cc(N)n(CN)c2)N[C@@H](C)C1

conformer	shape	ΔE (kJ/mol)
1	C1-N2-C3-C4 71°; C4-C5-N6-S7 -146°; C5-N6-S7-O8 -168°; N6-S7-C10-C11 -72°; C11-C12-N13-H32 -132°; N2 on C3 equatorial; N6 on C5 equatorial; C20 on C19 equatorial	0.00
2	C1-N2-C3-C4 -55°; C4-C5-N6-S7 -146°; C5-N6-S7-O8 -169°; N6-S7-C10-C11 -72°; C11-C12-N13-H32 -131°; N2 on C3 equatorial; N6 on C5 equatorial; C20 on C19 equatorial	6.21
3	C1-N2-C3-C4 177°; C4-C5-N6-S7 -93°; C5-N6-S7-O8 173°; N6-S7-C10-C11 76°; C11-C12-N13-H32 98°; N2 on C3 equatorial; N6 on C5 equatorial; C20 on C19 equatorial	6.93
4	C1-N2-C3-C4 167°; C4-C5-N6-S7 -88°; C5-N6-S7-O8 166°; N6-S7-C10-C11 -64°; C11-C12-N13-H32 -131°; N2 on C3 equatorial; N6 on C5 equatorial; C20 on C19 equatorial	8.70
5	C1-N2-C3-C4 168°; C4-C5-N6-S7 -87°; C5-N6-S7-O8 166°; N6-S7-C10-C11 -67°; C11-C12-N13-H32 -131°; N2 on C3 equatorial; N6 on C5 equatorial; C20 on C19 equatorial	8.74

CN[C@H]1C[C@H](/C=C/c2ncns2)[C@H](SC)N1

conformer	shape	ΔE (kJ/mol)
1	C1-N2-C3-C4 -179°; C4-C5-C6-C7 126°; C6-C7-C8-N9 -179°; C5-C13-S14-C15 91°	0.00
2	C1-N2-C3-C4 67°; C4-C5-C6-C7 125°; C6-C7-C8-N9 -179°; C5-C13-S14-C15 -174°	4.67
3	C1-N2-C3-C4 -51°; C4-C5-C6-C7 127°; C6-C7-C8-N9 -4°; C5-C13-S14-C15 88°	5.40
4	C1-N2-C3-C4 -180°; C4-C5-C6-C7 -6°; C6-C7-C8-N9 3°; C5-C13-S14-C15 88°	6.09
5	C1-N2-C3-C4 67°; C4-C5-C6-C7 13°; C6-C7-C8-N9 -173°; C5-C13-S14-C15 -177°	6.99

CN[C@H]1C[C@H](/C=C\c2ncns2)[C@H](SC)N1

conformer	shape	ΔE (kJ/mol)
1	C1-N2-C3-C4 179°; C4-C5-C6-C7 102°; C6-C7-C8-N9 -12°; C5-C13-S14-C15 169°	0.00
2	C1-N2-C3-C4 -177°; C4-C5-C6-C7 157°; C6-C7-C8-N9 5°; C5-C13-S14-C15 -67°	1.50
3	C1-N2-C3-C4 -43°; C4-C5-C6-C7 93°; C6-C7-C8-N9 -12°; C5-C13-S14-C15 -172°	2.90
4	C1-N2-C3-C4 -71°; C4-C5-C6-C7 100°; C6-C7-C8-N9 -10°; C5-C13-S14-C15 170°	4.36
5	C1-N2-C3-C4 75°; C4-C5-C6-C7 114°; C6-C7-C8-N9 5°; C5-C13-S14-C15 56°	8.67

CN[C@H]1C[C@H](/C=N/O)[C@@H](N(C)O)[C@H](C(C)(C)C)C1

conformer	shape	ΔE (kJ/mol)
1	C1-N2-C3-C4 61°; C4-C5-C6-N7 105°; C6-N7-O8-H28 -179°; C5-C9-N10-C11 -68°; C9-N10-O12-H33 112°; N2 on C3 axial; C6 on C5 equatorial; N10 on C9 equatorial; C14 on C13 equatorial	0.00
2	C1-N2-C3-C4 60°; C4-C5-C6-N7 -26°; C6-N7-O8-H28 -178°; C5-C9-N10-C11 -79°; C9-N10-O12-H33 113°; N2 on C3 axial; C6 on C5 equatorial; N10 on C9 equatorial; C14 on C13 equatorial	1.77
3	C1-N2-C3-C4 67°; C4-C5-C6-N7 107°; C6-N7-O8-H28 -179°; C5-C9-N10-C11 -60°; C9-N10-O12-H33 111°	9.47
4	C1-N2-C3-C4 166°; C4-C5-C6-N7 0°; C6-N7-O8-H28 180°; C5-C9-N10-C11 58°; C9-N10-O12-H33 -117°	10.79

CN[C@H]1C[C@H](/C=N\O)[C@@H](N(C)O)[C@H](C(C)(C)C)C1

conformer	shape	ΔE (kJ/mol)
1	C1-N2-C3-C4 178°; C4-C5-C6-N7 83°; C6-N7-O8-H28 178°; C5-C9-N10-C11 -59°; C9-N10-O12-H33 110°	0.00
2	C1-N2-C3-C4 174°; C4-C5-C6-N7 158°; C6-N7-O8-H28 -177°; C5-C9-N10-C11 -62°; C9-N10-O12-H33 126°	3.92
3	C1-N2-C3-C4 169°; C4-C5-C6-N7 99°; C6-N7-O8-H28 179°; C5-C9-N10-C11 41°; C9-N10-O12-H33 -120°	4.46
4	C1-N2-C3-C4 165°; C4-C5-C6-N7 159°; C6-N7-O8-H28 -178°; C5-C9-N10-C11 76°; C9-N10-O12-H33 111°	8.78
5	C1-N2-C3-C4 73°; C4-C5-C6-N7 156°; C6-N7-O8-H28 -177°; C5-C9-N10-C11 -164°; C9-N10-O12-H33 -48°; N2 on C3 equatorial; C6 on C5 axial; N10 on C9 axial; C14 on C13 axial	11.69